Tautomers, computed (gas phase, 298.15 K, ±0.8 kcal/mol):

| tautomer A | tautomer B | ΔH (A to B) (kcal/mol) | ΔG (A to B) (kcal/mol) | B at equilibrium (%) |
| --- | --- | --- | --- | --- |
| CS(=O)(=O)c1c[nH]nc1CSc1cc(N)ccc1Cl | CS(=O)(=O)c1cn[nH]c1CSc1cc(N)ccc1Cl | -1.8 | -1.4 | 91 |